Reaction enthalpies from bond strengths, computed (gas phase, 298.15 K, bond dissociation enthalpies in kJ/mol, ±2 kJ/mol):

CC(=O)NC(CC=O)CCN + BrBr → O=CCBr + CC(=O)NC(Br)CCN: ΔH -26.8 kJ/mol
  broken: C-C in CC(=O)NC(CC=O)CCN 311.8, Br-Br in BrBr 192.5
  formed: C-Br in O=CCBr 256.4, C-Br in CC(=O)NC(Br)CCN 274.7